**Electron affinities of radicals (calculated, isolated molecules, 298.15 K, machine-learned potential, ±0.5 kcal/mol)**

radical: anion; electron affinity (kcal/mol)
CN(C)COCC[O]: CN(C)COCC[O-]; 49.5